Heats of reaction, computed (isolated molecules, 298.15 K, ±0.4 to 1 kcal/mol)

| reaction | type | heat of reaction (kcal/mol) | Gibbs energy of reaction (kcal/mol) |
| --- | --- | --- | --- |
| COCC(C)CS(C)(=O)=O + C (methane) ⇌ CCCS(C)(=O)=O + CCOC | exchange of groups with methane | 4.4 | 1.4 |
| COCC(C)CS(C)(=O)=O + ClCl (chlorine) ⇌ COCC(C)C(Cl)S(C)(=O)=O + Cl (hydrogen chloride) | chlorination of a saturated carbon | -25.5 | -24.6 |
| COCC(C)CS(C)(=O)=O + ClCl (chlorine) ⇌ COC(Cl)C(C)CS(C)(=O)=O + Cl (hydrogen chloride) | chlorination of a saturated carbon | -34.6 | -33.7 |
| C=CC(OC(=O)CC(C)(C)C)Oc1ccccc1 + Cl (hydrogen chloride) ⇌ CC(Cl)C(OC(=O)CC(C)(C)C)Oc1ccccc1 | addition of hydrogen chloride to the C=C bond | -18.1 | -7.0 |
| C=CC(OC(=O)CC(C)(C)C)Oc1ccccc1 + ClCl (chlorine) ⇌ C=CC(OC(=O)CC(C)(C)C)Oc1cccc(Cl)c1 + Cl (hydrogen chloride) | chlorination of the aromatic ring | -28.8 | -27.9 |
| C=CC(OC(=O)CC(C)(C)C)Oc1ccccc1 + ClCl (chlorine) ⇌ C=CC(OC(=O)CC(C)(C)C)Oc1ccc(Cl)cc1 + Cl (hydrogen chloride) | chlorination of the aromatic ring | -28.4 | -28.0 |
| C=CC(OC(=O)CC(C)(C)C)Oc1ccccc1 + BrBr (bromine) ⇌ CC(C)(C)CC(=O)OC(Oc1ccccc1)C(Br)CBr | addition of bromine to the C=C bond | -26.7 | -14.5 |
| C=CC(OC(=O)CC(C)(C)C)Oc1ccccc1 + [H][H] (hydrogen) ⇌ CCC(OC(=O)CC(C)(C)C)Oc1ccccc1 | hydrogenation of the C=C bond | -32.6 | -23.8 |
| C=CC(OC(=O)CC(C)(C)C)Oc1ccccc1 + C (methane) ⇌ C=CC(OC(C)=O)Oc1ccccc1 + CC(C)(C)C (neopentane) | exchange of groups with methane | 2.5 | 0.2 |
| C=CC(OC(=O)CC(C)(C)C)Oc1ccccc1 + O (water) ⇌ CC(C)(C)CC(=O)OC(CCO)Oc1ccccc1 | addition of water to the C=C bond | -10.6 | 0.9 |
| C=CC(OC(=O)CC(C)(C)C)Oc1ccccc1 + ClCl (chlorine) ⇌ C=CC(Cl)(OC(=O)CC(C)(C)C)Oc1ccccc1 + Cl (hydrogen chloride) | chlorination of a saturated carbon | -26.0 | -24.8 |
| CC=CCN + O (water) ⇌ CCC(O)CN | addition of water to the C=C bond | -12.9 | -1.1 |
| CC=CCN + Br (hydrogen bromide) ⇌ CC(Br)CCN | addition of hydrogen bromide to the C=C bond | -18.3 | -7.3 |
| CC=CCN + C (methane) ⇌ C=CC (propene) + CCN (ethylamine) | exchange of groups with methane | 4.5 | 2.9 |
| CC=CCN + C (methane) ⇌ CC=CC + CN (methylamine) | exchange of groups with methane | 4.1 | 2.7 |
| CC=CCN + Cl (hydrogen chloride) ⇌ CC(Cl)CCN | addition of hydrogen chloride to the C=C bond | -16.4 | -5.4 |
| CC=CCN + C=CC=C (1,3-butadiene) ⇌ CC1CC=CCC1CN | Diels-Alder reaction with 1,3-butadiene | -38.5 | -23.1 |
| CC=CCN + Cl (hydrogen chloride) ⇌ CCC(Cl)CN | addition of hydrogen chloride to the C=C bond | -16.7 | -5.7 |
| CC=CCN + [H][H] (hydrogen) ⇌ CCCCN | hydrogenation of the C=C bond | -27.8 | -19.1 |
| CCC#Cc1cc[nH]n1 + ClCl (chlorine) ⇌ CCC#Cc1cc(Cl)[nH]n1 + Cl (hydrogen chloride) | chlorination of the aromatic ring | -26.0 | -25.6 |
| CCC#Cc1cc[nH]n1 + ClCl (chlorine) ⇌ CCC#Cc1n[nH]cc1Cl + Cl (hydrogen chloride) | chlorination of the aromatic ring | -25.7 | -25.1 |
| CCC#Cc1cc[nH]n1 + O[N+](=O)[O-] (nitric acid) ⇌ CCC#Cc1n[nH]cc1[N+](=O)[O-] + O (water) | nitration of the aromatic ring with nitric acid | -26.1 | -24.6 |
| CCC#Cc1cc[nH]n1 + ClCl (chlorine) ⇌ CC(Cl)C#Cc1cc[nH]n1 + Cl (hydrogen chloride) | chlorination of a saturated carbon | -27.6 | -26.8 |
| CCC#Cc1cc[nH]n1 + ClCl (chlorine) ⇌ ClCCC#Cc1cc[nH]n1 + Cl (hydrogen chloride) | chlorination of a saturated carbon | -28.3 | -27.8 |
| CCC#Cc1cc[nH]n1 + [H][H] (hydrogen) ⇌ CCC=Cc1cc[nH]n1 | hydrogenation of the C#C bond to C=C | -41.4 | -32.2 |
| CCC#Cc1cc[nH]n1 + C (methane) ⇌ CC (ethane) + CC#Cc1cc[nH]n1 | exchange of groups with methane | 2.2 | 1.1 |
| CCC(Cl)c1ccco1 + ClCl (chlorine) ⇌ ClCCC(Cl)c1ccco1 + Cl (hydrogen chloride) | chlorination of a saturated carbon | -27.8 | -27.0 |
| CCC(Cl)c1ccco1 + ClCl (chlorine) ⇌ CCC(Cl)(Cl)c1ccco1 + Cl (hydrogen chloride) | chlorination of a saturated carbon | -26.4 | -25.4 |
| CCC(Cl)c1ccco1 + O[N+](=O)[O-] (nitric acid) ⇌ CCC(Cl)c1cc([N+](=O)[O-])co1 + O (water) | nitration of the aromatic ring with nitric acid | -26.7 | -25.3 |
| CCC(Cl)c1ccco1 + C (methane) ⇌ CCCCl + Cc1ccco1 (2-methylfuran) | exchange of groups with methane | 3.0 | 0.7 |
| CCC(Cl)c1ccco1 + ClCl (chlorine) ⇌ CCC(Cl)c1ccc(Cl)o1 + Cl (hydrogen chloride) | chlorination of the aromatic ring | -26.4 | -25.8 |
| CCC(Cl)c1ccco1 + O (water) ⇌ CCC(O)c1ccco1 + Cl (hydrogen chloride) | exchange of chlorine for hydroxyl | 5.0 | 5.4 |
| CCC(Cl)c1ccco1 + O[N+](=O)[O-] (nitric acid) ⇌ CCC(Cl)c1occc1[N+](=O)[O-] + O (water) | nitration of the aromatic ring with nitric acid | -26.9 | -25.2 |
| CCC(Cl)c1ccco1 + C (methane) ⇌ CCC (propane) + ClCc1ccco1 (2-chloromethylfuran) | exchange of groups with methane | 7.2 | 5.3 |
| CS(=O)(=O)C1CCCC(C(N)=O)N1 + O (water) ⇌ CS(=O)(=O)C1CCCC(C(=O)O)N1 + N (ammonia) | hydrolysis of the C(=O)-N bond | 3.0 | 3.0 |
| CS(=O)(=O)C1CCCC(C(N)=O)N1 + C (methane) ⇌ CC1CCCC(S(C)(=O)=O)N1 + NC=O (formamide) | exchange of groups with methane | 7.4 | 5.0 |
| CS(=O)(=O)C1CCCC(C(N)=O)N1 + ClCl (chlorine) ⇌ CS(=O)(=O)C1CCCC(Cl)(C(N)=O)N1 + Cl (hydrogen chloride) | chlorination of a saturated carbon | -30.8 | -29.9 |
| CS(=O)(=O)C1CCCC(C(N)=O)N1 + ClCl (chlorine) ⇌ CS(=O)(=O)C1NC(C(N)=O)CCC1Cl + Cl (hydrogen chloride) | chlorination of a saturated carbon | -28.2 | -27.0 |
| COc1nc2ccc(N(C)C)cc2[nH]1 + ClCl (chlorine) ⇌ COc1nc2ccc(N(C)CCl)cc2[nH]1 + Cl (hydrogen chloride) | chlorination of a saturated carbon | -34.1 | -33.6 |
| COc1nc2ccc(N(C)C)cc2[nH]1 + O[N+](=O)[O-] (nitric acid) ⇌ COc1nc2ccc(N(C)C)c([N+](=O)[O-])c2[nH]1 + O (water) | nitration of the aromatic ring with nitric acid | -28.8 | -26.5 |
| COc1nc2ccc(N(C)C)cc2[nH]1 + ClCl (chlorine) ⇌ COc1nc2c(Cl)cc(N(C)C)cc2[nH]1 + Cl (hydrogen chloride) | chlorination of the aromatic ring | -29.1 | -28.6 |
| COc1nc2ccc(N(C)C)cc2[nH]1 + ClCl (chlorine) ⇌ CN(C)c1ccc2nc(OCCl)[nH]c2c1 + Cl (hydrogen chloride) | chlorination of a saturated carbon | -28.6 | -27.7 |
| COc1nc2ccc(N(C)C)cc2[nH]1 + O[N+](=O)[O-] (nitric acid) ⇌ COc1nc2cc([N+](=O)[O-])c(N(C)C)cc2[nH]1 + O (water) | nitration of the aromatic ring with nitric acid | -26.2 | -24.5 |
| COc1nc2ccc(N(C)C)cc2[nH]1 + ClCl (chlorine) ⇌ COc1nc2ccc(N(C)C)c(Cl)c2[nH]1 + Cl (hydrogen chloride) | chlorination of the aromatic ring | -29.1 | -28.0 |
| NC(CO)C(=O)NCBr + C (methane) ⇌ CC(N)C(=O)NCBr + CO (methanol) | exchange of groups with methane | 8.1 | 5.5 |
| NC(CO)C(=O)NCBr + C (methane) ⇌ CCO (ethanol) + NCC(=O)NCBr | exchange of groups with methane | 8.2 | 5.0 |
| NC(CO)C(=O)NCBr + O (water) ⇌ NC(CO)C(=O)O + NCBr | hydrolysis of the C(=O)-N bond | 4.7 | 3.2 |
| NC(CO)C(=O)NCBr ⇌ NC(C=O)C(=O)NCBr + [H][H] (hydrogen) | loss of hydrogen from the alcohol | 19.2 | 10.2 |
| NC(CO)C(=O)NCBr + ClCl (chlorine) ⇌ NC(Cl)(CO)C(=O)NCBr + Cl (hydrogen chloride) | chlorination of a saturated carbon | -32.5 | -31.4 |
| NC(CO)C(=O)NCBr + Cl (hydrogen chloride) ⇌ NC(CO)C(=O)NCCl + Br (hydrogen bromide) | exchange of bromine for chlorine | 2.9 | 2.8 |
| NC(CO)C(=O)NCBr + N (ammonia) ⇌ NCNC(=O)C(N)CO + Br (hydrogen bromide) | exchange of bromine for amino | 2.0 | 2.5 |
| NC(CO)C(=O)NCBr + ClCl (chlorine) ⇌ NC(C(=O)NCBr)C(O)Cl + Cl (hydrogen chloride) | chlorination of a saturated carbon | -35.0 | -33.6 |
| C#Cc1cccc(NC(=O)CC#N)c1 + [H][H] (hydrogen) ⇌ C=Cc1cccc(NC(=O)CC#N)c1 | hydrogenation of the C#C bond to C=C | -41.4 | -32.7 |
| C#Cc1cccc(NC(=O)CC#N)c1 + O (water) ⇌ C#Cc1cccc(N)c1 + N#CCC(=O)O | hydrolysis of the C(=O)-N bond | 5.1 | 3.2 |
| C#Cc1cccc(NC(=O)CC#N)c1 + O[N+](=O)[O-] (nitric acid) ⇌ C#Cc1cc(NC(=O)CC#N)cc([N+](=O)[O-])c1 + O (water) | nitration of the aromatic ring with nitric acid | -28.5 | -27.0 |
| C#Cc1cccc(NC(=O)CC#N)c1 + C (methane) ⇌ C#Cc1cccc(NC=O)c1 + CCC#N | exchange of groups with methane | 6.6 | 4.5 |
| C#Cc1cccc(NC(=O)CC#N)c1 + ClCl (chlorine) ⇌ C#Cc1cc(Cl)cc(NC(=O)CC#N)c1 + Cl (hydrogen chloride) | chlorination of the aromatic ring | -28.5 | -27.9 |
| C#Cc1cccc(NC(=O)CC#N)c1 + ClCl (chlorine) ⇌ C#Cc1ccc(Cl)c(NC(=O)CC#N)c1 + Cl (hydrogen chloride) | chlorination of the aromatic ring | -29.1 | -28.4 |
| C#Cc1cccc(NC(=O)CC#N)c1 + O (water) ⇌ C#Cc1cccc(NC(=O)CC(N)=O)c1 | addition of water to the C≡N bond | -21.2 | -9.6 |
| C#Cc1cccc(NC(=O)CC#N)c1 + O[N+](=O)[O-] (nitric acid) ⇌ C#Cc1cc(NC(=O)CC#N)ccc1[N+](=O)[O-] + O (water) | nitration of the aromatic ring with nitric acid | -25.1 | -23.5 |
| CSN1CCN(O)CC1 + ClCl (chlorine) ⇌ ON1CCN(SCCl)CC1 + Cl (hydrogen chloride) | chlorination of a saturated carbon | -27.3 | -26.6 |
| CSN1CCN(O)CC1 + ClCl (chlorine) ⇌ CSN1CCN(O)CC1Cl + Cl (hydrogen chloride) | chlorination of a saturated carbon | -32.9 | -32.2 |
| COC(=O)CC(=O)CC(C)(C)C + C (methane) ⇌ CC(C)(C)CC=O + CCC(=O)OC | exchange of groups with methane | 7.1 | 4.2 |
| COC(=O)CC(=O)CC(C)(C)C + C (methane) ⇌ CC (ethane) + COC(=O)CC(=O)CC(C)C | exchange of groups with methane | 3.9 | 2.1 |
| COC(=O)CC(=O)CC(C)(C)C + ClCl (chlorine) ⇌ COC(=O)CC(=O)C(Cl)C(C)(C)C + Cl (hydrogen chloride) | chlorination of a saturated carbon | -28.3 | -27.4 |
| COC(=O)CC(=O)CC(C)(C)C + CN (methylamine) ⇌ CN=C(CC(=O)OC)CC(C)(C)C + O (water) | imine formation with methylamine | -0.5 | 1.3 |
| COC(=O)CC(=O)CC(C)(C)C + ClCl (chlorine) ⇌ COC(=O)C(Cl)C(=O)CC(C)(C)C + Cl (hydrogen chloride) | chlorination of a saturated carbon | -24.1 | -23.5 |
| COC(=O)CC(=O)CC(C)(C)C + O (water) ⇌ COC(=O)CC(O)(O)CC(C)(C)C | hydration of the carbonyl group | -6.8 | 5.6 |
| COC(=O)CC(=O)CC(C)(C)C + O (water) ⇌ CC(C)(C)CC(=O)CC(=O)O + CO (methanol) | hydrolysis of the C(=O)-O bond | 4.6 | 3.7 |
| COC(=O)CC(=O)CC(C)(C)C + CO (methanol) ⇌ COC(=O)CC(O)(CC(C)(C)C)OC | addition of methanol to the carbonyl group | -9.1 | 4.8 |
| CSCC=CCl + BrBr (bromine) ⇌ CSCC(Br)C(Cl)Br | addition of bromine to the C=C bond | -23.1 | -11.5 |
| CSCC=CCl + Br (hydrogen bromide) ⇌ CSCCC(Cl)Br | addition of hydrogen bromide to the C=C bond | -13.0 | -2.3 |
| CSCC=CCl + Cl (hydrogen chloride) ⇌ CSCC(Cl)CCl | addition of hydrogen chloride to the C=C bond | -13.9 | -3.1 |
| CSCC=CCl + C (methane) ⇌ C=CCl (vinyl chloride) + CCSC | exchange of groups with methane | 6.3 | 4.2 |
| CSCC=CCl + [H][H] (hydrogen) ⇌ CSCCCCl | hydrogenation of the C=C bond | -28.8 | -20.2 |
| CSCC=CCl + ClCl (chlorine) ⇌ CSC(Cl)C=CCl + Cl (hydrogen chloride) | chlorination of a saturated carbon | -27.0 | -26.5 |
| CSCC=CCl + Br (hydrogen bromide) ⇌ CSCC(Br)CCl | addition of hydrogen bromide to the C=C bond | -15.7 | -4.9 |
| CSCC=CCl + OO (hydrogen peroxide) ⇌ CS(=O)CC=CCl + O (water) | oxidation of the sulfur atom with hydrogen peroxide | -52.3 | -50.7 |